Torsional profiles, calculated (gas phase, the rest relaxed at each angle, atoms numbered as in the SMILES, hydrogens last, ±0.1 kcal/mol)

CC(=O)OC1=NCCO1

{"c1_c2_o4_c5_angle_degrees": -120, "relative_energy_kcal_per_mol": 3.4}
{"c1_c2_o4_c5_angle_degrees": -60, "relative_energy_kcal_per_mol": 2.9}
{"c1_c2_o4_c5_angle_degrees": 0, "relative_energy_kcal_per_mol": 3.0}
{"c1_c2_o4_c5_angle_degrees": 60, "relative_energy_kcal_per_mol": 2.9}
{"c1_c2_o4_c5_angle_degrees": 120, "relative_energy_kcal_per_mol": 3.4}
{"c1_c2_o4_c5_angle_degrees": 180, "relative_energy_kcal_per_mol": 0.0}

Fc1ccc(CO[SiH3])cc1

{"c5_c6_o7_si8_angle_degrees": -120, "relative_energy_kcal_per_mol": 1.0}
{"c5_c6_o7_si8_angle_degrees": -60, "relative_energy_kcal_per_mol": 0.0}
{"c5_c6_o7_si8_angle_degrees": 0, "relative_energy_kcal_per_mol": 1.0}
{"c5_c6_o7_si8_angle_degrees": 60, "relative_energy_kcal_per_mol": 0.0}
{"c5_c6_o7_si8_angle_degrees": 120, "relative_energy_kcal_per_mol": 1.0}
{"c5_c6_o7_si8_angle_degrees": 180, "relative_energy_kcal_per_mol": 0.6}

CO/C=C/c1cccs1

{"c1_o2_c3_c4_angle_degrees": -120, "relative_energy_kcal_per_mol": 3.2}
{"c1_o2_c3_c4_angle_degrees": -60, "relative_energy_kcal_per_mol": 5.0}
{"c1_o2_c3_c4_angle_degrees": 0, "relative_energy_kcal_per_mol": 0.0}
{"c1_o2_c3_c4_angle_degrees": 60, "relative_energy_kcal_per_mol": 5.0}
{"c1_o2_c3_c4_angle_degrees": 120, "relative_energy_kcal_per_mol": 3.2}
{"c1_o2_c3_c4_angle_degrees": 180, "relative_energy_kcal_per_mol": 2.0}

C/N=N/COC

{"n3_c4_o5_c6_angle_degrees": -120, "relative_energy_kcal_per_mol": 2.8}
{"n3_c4_o5_c6_angle_degrees": -60, "relative_energy_kcal_per_mol": 0.3}
{"n3_c4_o5_c6_angle_degrees": 0, "relative_energy_kcal_per_mol": 5.6}
{"n3_c4_o5_c6_angle_degrees": 60, "relative_energy_kcal_per_mol": 0.3}
{"n3_c4_o5_c6_angle_degrees": 120, "relative_energy_kcal_per_mol": 2.8}
{"n3_c4_o5_c6_angle_degrees": 180, "relative_energy_kcal_per_mol": 1.9}

CC=C=CC(C)=O

{"c3_c4_c5_c6_angle_degrees": -120, "relative_energy_kcal_per_mol": 5.2}
{"c3_c4_c5_c6_angle_degrees": -60, "relative_energy_kcal_per_mol": 4.0}
{"c3_c4_c5_c6_angle_degrees": 0, "relative_energy_kcal_per_mol": 0.0}
{"c3_c4_c5_c6_angle_degrees": 60, "relative_energy_kcal_per_mol": 4.0}
{"c3_c4_c5_c6_angle_degrees": 120, "relative_energy_kcal_per_mol": 5.2}
{"c3_c4_c5_c6_angle_degrees": 180, "relative_energy_kcal_per_mol": 2.2}